# Calculated conformers (isolated molecules, atoms numbered as in the SMILES, hydrogens last, machine-learned potential, ±0.1 kcal/mol)

## O=C(Nc1ccccc1)[C@]12CCCC[C@@H]1CS[C@@H](OC(F)(F)F)C2

| conformer | shape | ΔE (kcal/mol) |
| --- | --- | --- |
| 1 | O1-C2-N3-C4 1°; C2-N3-C4-C5 -177°; O1-C2-C10-C11 125°; S17-C18-O19-C20 -130°; C18-O19-C20-F21 62°; C2 on C10 axial; C24 on C10 equatorial; C16 on C15 equatorial; C2 on C10 axial; C11 on C10 equatorial; C14 on C15 equatorial; O19 on C18 equatorial | 0.00 |
| 2 | O1-C2-N3-C4 -1°; C2-N3-C4-C5 -3°; O1-C2-C10-C11 125°; S17-C18-O19-C20 -80°; C18-O19-C20-F21 74°; C2 on C10 axial; C24 on C10 equatorial; C16 on C15 equatorial; C2 on C10 axial; C11 on C10 equatorial; C14 on C15 equatorial; O19 on C18 equatorial | 0.63 |
| 3 | O1-C2-N3-C4 3°; C2-N3-C4-C5 177°; O1-C2-C10-C11 8°; S17-C18-O19-C20 -100°; C18-O19-C20-F21 178° | 2.58 |
| 4 | O1-C2-N3-C4 1°; C2-N3-C4-C5 176°; O1-C2-C10-C11 -64°; S17-C18-O19-C20 -112°; C18-O19-C20-F21 178°; C2 on C10 axial; C24 on C10 equatorial; C16 on C15 equatorial; C2 on C10 axial; C11 on C10 equatorial; C14 on C15 equatorial; O19 on C18 equatorial | 2.83 |
| 5 | O1-C2-N3-C4 -2°; C2-N3-C4-C5 -179°; O1-C2-C10-C11 126°; S17-C18-O19-C20 85°; C18-O19-C20-F21 75°; C2 on C10 axial; C24 on C10 equatorial; C16 on C15 equatorial; C2 on C10 axial; C11 on C10 equatorial; C14 on C15 equatorial; O19 on C18 equatorial | 3.02 |

## P/C=C/Cc1ccccc1

| conformer | shape | ΔE (kcal/mol) |
| --- | --- | --- |
| 1 | H11-P1-C2-C3 -133°; C2-C3-C4-C5 -1°; C3-C4-C5-C6 -87° | 0.00 |
| 2 | H11-P1-C2-C3 -134°; C2-C3-C4-C5 -121°; C3-C4-C5-C6 82° | 0.40 |
| 3 | H11-P1-C2-C3 -111°; C2-C3-C4-C5 120°; C3-C4-C5-C6 133° | 1.13 |
| 4 | H11-P1-C2-C3 -16°; C2-C3-C4-C5 -123°; C3-C4-C5-C6 -95° | 1.25 |

## OCCc1nnncc1CN[C@H]1NCC[C@H]2CCN[C@]21O

| conformer | shape | ΔE (kcal/mol) |
| --- | --- | --- |
| 1 | H22-O1-C2-C3 69°; O1-C2-C3-C4 -66°; C2-C3-C4-N5 9°; C8-C9-C10-N11 10°; C9-C10-N11-C12 -175°; hydrogen bond O1-H···N5 2.13 Å; hydrogen bond N11-H···N19 2.18 Å | 0.00 |
| 2 | H22-O1-C2-C3 -62°; O1-C2-C3-C4 72°; C2-C3-C4-N5 -28°; C8-C9-C10-N11 -108°; C9-C10-N11-C12 -175°; hydrogen bond O1-H···N5 2.09 Å | 0.36 |
| 3 | H22-O1-C2-C3 -31°; O1-C2-C3-C4 81°; C2-C3-C4-N5 72°; C8-C9-C10-N11 -119°; C9-C10-N11-C12 105°; hydrogen bond O1-H···N11 2.02 Å | 0.43 |
| 4 | H22-O1-C2-C3 -159°; O1-C2-C3-C4 62°; C2-C3-C4-N5 45°; C8-C9-C10-N11 -116°; C9-C10-N11-C12 38°; N11 on C12 equatorial; C17 on C16 equatorial; N19 on C20 axial; O21 on C20 equatorial; hydrogen bond N11-H···O21 2.28 Å; hydrogen bond O21-H···O1 1.93 Å | 0.85 |
| 5 | H22-O1-C2-C3 68°; O1-C2-C3-C4 176°; C2-C3-C4-N5 89°; C8-C9-C10-N11 -21°; C9-C10-N11-C12 -75°; N11 on C12 equatorial; C17 on C16 equatorial; N19 on C20 axial; O21 on C20 equatorial | 1.12 |

## OCCc1nnncc1CN[C@H]1NCC[C@H]2CCN[C@@]21O

| conformer | shape | ΔE (kcal/mol) |
| --- | --- | --- |
| 1 | H22-O1-C2-C3 -64°; O1-C2-C3-C4 70°; C2-C3-C4-N5 -21°; C8-C9-C10-N11 -115°; C9-C10-N11-C12 45°; N11 on C12 equatorial; C17 on C16 equatorial; N19 on C20 equatorial; O21 on C20 axial; hydrogen bond O1-H···N5 2.09 Å; hydrogen bond O21-H···N11 2.28 Å | 0.00 |
| 2 | H22-O1-C2-C3 171°; O1-C2-C3-C4 -64°; C2-C3-C4-N5 -85°; C8-C9-C10-N11 -24°; C9-C10-N11-C12 -78°; N11 on C12 equatorial; C17 on C16 equatorial; N19 on C20 equatorial; O21 on C20 axial; hydrogen bond O21-H···N13 2.12 Å | 0.58 |
| 3 | H22-O1-C2-C3 53°; O1-C2-C3-C4 -147°; C2-C3-C4-N5 -112°; C8-C9-C10-N11 -71°; C9-C10-N11-C12 -77°; N11 on C12 equatorial; C17 on C16 equatorial; N19 on C20 equatorial; O21 on C20 axial; hydrogen bond O1-H···N19 2.06 Å; hydrogen bond O21-H···N13 2.11 Å | 0.84 |
| 4 | H22-O1-C2-C3 68°; O1-C2-C3-C4 -67°; C2-C3-C4-N5 10°; C8-C9-C10-N11 -94°; C9-C10-N11-C12 55°; N11 on C12 equatorial; C17 on C16 equatorial; N19 on C20 equatorial; O21 on C20 axial; hydrogen bond O1-H···N5 2.13 Å | 1.03 |
| 5 | H22-O1-C2-C3 69°; O1-C2-C3-C4 -66°; C2-C3-C4-N5 6°; C8-C9-C10-N11 114°; C9-C10-N11-C12 -94°; N11 on C12 equatorial; C17 on C16 equatorial; N19 on C20 equatorial; O21 on C20 axial; hydrogen bond O1-H···N5 2.13 Å; hydrogen bond O21-H···N11 2.29 Å | 1.13 |

## OCCc1nnncc1CN[C@H]1NCC[C@@H]2CCN[C@@]21O

| conformer | shape | ΔE (kcal/mol) |
| --- | --- | --- |
| 1 | H22-O1-C2-C3 62°; O1-C2-C3-C4 -144°; C2-C3-C4-N5 -105°; C8-C9-C10-N11 -108°; C9-C10-N11-C12 -160°; N11 on C12 equatorial; C17 on C16 axial; N19 on C20 equatorial; O21 on C20 axial; hydrogen bond O1-H···N13 2.05 Å; hydrogen bond O21-H···N11 2.22 Å | 0.00 |
| 2 | H22-O1-C2-C3 25°; O1-C2-C3-C4 -73°; C2-C3-C4-N5 -78°; C8-C9-C10-N11 103°; C9-C10-N11-C12 175°; hydrogen bond O1-H···N11 1.88 Å; hydrogen bond O21-H···O1 1.80 Å | 0.08 |
| 3 | H22-O1-C2-C3 -171°; O1-C2-C3-C4 66°; C2-C3-C4-N5 60°; C8-C9-C10-N11 -117°; C9-C10-N11-C12 -172°; hydrogen bond O21-H···O1 2.04 Å; hydrogen bond O21-H···N11 2.21 Å | 1.38 |
| 4 | H22-O1-C2-C3 -40°; O1-C2-C3-C4 71°; C2-C3-C4-N5 -66°; C8-C9-C10-N11 111°; C9-C10-N11-C12 -47°; hydrogen bond O1-H···N5 2.08 Å; hydrogen bond O21-H···N11 2.05 Å | 1.66 |
| 5 | H22-O1-C2-C3 -70°; O1-C2-C3-C4 -178°; C2-C3-C4-N5 4°; C8-C9-C10-N11 -55°; C9-C10-N11-C12 -89°; N11 on C12 equatorial; C17 on C16 axial; N19 on C20 equatorial; O21 on C20 axial; hydrogen bond O21-H···N11 2.14 Å | 2.23 |

## C=C(O)C[N+](=O)[O-]

| conformer | shape | ΔE (kcal/mol) |
| --- | --- | --- |
| 1 | C1-C2-O3-H10 -159°; C1-C2-C4-N5 123°; C2-C4-N5-O6 58°; hydrogen bond O3-H···O6 1.97 Å | 0.00 |
| 2 | C1-C2-O3-H10 -7°; C1-C2-C4-N5 117°; C2-C4-N5-O6 143° | 1.56 |
| 3 | C1-C2-O3-H10 -178°; C1-C2-C4-N5 0°; C2-C4-N5-O6 -88° | 5.49 |

12
C=C(O)C[N+](=O)[O-] conformer 1, 0.00 kcal/mol
C -1.785 0.056 -0.639
C -0.575 0.462 -0.258
O -0.034 1.618 -0.717
C 0.213 -0.288 0.774
N 1.553 -0.697 0.237
O 2.279 0.211 -0.163
O 1.841 -1.875 0.234
H -2.208 -0.847 -0.232
H -2.358 0.636 -1.346
H 0.924 1.572 -0.600
H 0.437 0.348 1.629
H -0.288 -1.197 1.080

12
C=C(O)C[N+](=O)[O-] conformer 2, 1.56 kcal/mol
C -0.676 0.250 1.616
C -0.417 0.418 0.321
O -1.280 0.918 -0.604
C 0.897 0.114 -0.305
N 0.775 -0.988 -1.325
O 1.466 -0.886 -2.325
O 0.029 -1.915 -1.066
H 0.072 -0.176 2.265
H -1.631 0.521 2.042
H -2.147 1.024 -0.205
H 1.610 -0.244 0.431
H 1.301 0.964 -0.845

12
C=C(O)C[N+](=O)[O-] conformer 3, 5.49 kcal/mol
C -1.380 0.512 -0.663
C -0.056 0.437 -0.693
O 0.652 1.022 -1.707
C 0.813 -0.253 0.318
N 0.000 -0.871 1.401
O -0.266 -0.171 2.364
O -0.357 -2.026 1.237
H -1.942 0.059 0.137
H -1.907 1.036 -1.445
H 1.590 0.857 -1.604
H 1.479 0.459 0.800
H 1.375 -1.061 -0.145